Enthalpies of isomers, calculated (isolated molecules, 298.15 K):

**C7H13NO2 (±0.009 eV)**

isomer: enthalpy above the lowest of these (eV)
COC(=O)[C@H]1N[C@@H]1C(C)C: 0.000
COC(=O)[C@H]1N[C@H]1C(C)C: 0.082

**C16H15ClO (±0.012 eV)**

Clc1ccc(CO/C=C/Cc2ccccc2)cc1: 0.000
Clc1ccc(CO/C=C\Cc2ccccc2)cc1: 0.009

**C13H19F3N2Si (±0.013 eV)**

C[Si](C)(C)c1ccc2c(c1)C[C@H](C(F)(F)F)[C@H]2NN: 0.000
C[Si](C)(C)c1ccc2c(c1)C[C@H](C(F)(F)F)[C@@H]2NN: 0.080

**C7H9NOSSi (±0.02 eV)**

N#CCCO[SiH2]c1cccs1: 0.000
O=C(C[SiH3])/N=C/c1cccs1: 1.159

**C11H13FO2 (±0.01 eV)**

COc1ccc(C[C@H](F)[C@@H]2CO2)cc1: 0.000
COc1ccc(C[C@H](F)[C@H]2CO2)cc1: 0.009

**C14H17NO2 (±0.012 eV)**

C=CO[C@H](/C=C\NC(C)=O)c1ccc(C)cc1: 0.000
C=CO[C@H](/C=C/NC(C)=O)c1ccc(C)cc1: 0.076

**C10H16O5S (±0.011 eV)**

CC(=O)[C@H]1C[C@@H](C(=O)O)CC[C@@H]1S(C)(=O)=O: 0.000
CC(=O)[C@H]1C[C@H](C(=O)O)CC[C@H]1S(C)(=O)=O: 0.022
CC(=O)[C@H]1C[C@H](C(=O)O)CC[C@@H]1S(C)(=O)=O: 0.037
CC(=O)[C@H]1C[C@@H](C(=O)O)CC[C@H]1S(C)(=O)=O: 0.058

**C12H10OS (±0.01 eV)**

C(/C=C/c1cccs1)=C\c1ccco1: 0.000
C(=C/c1ccco1)/C=C/c1cccs1: 0.066
C(=C/c1cccs1)/C=C/c1ccco1: 0.092
C(/C=C\c1cccs1)=C/c1ccco1: 0.189